**Calculated reaction thermochemistry (isolated molecules, 298.15 K, ±2 to 5 kJ/mol)**

reaction	type	ΔH (kJ/mol)	ΔG (kJ/mol)
SN1CCOC(Cc2ccccc2)C1 + ClCl -> SN1CCOC(C(Cl)c2ccccc2)C1 + Cl	chlorination of a saturated carbon	-123	-120
SN1CCOC(Cc2ccccc2)C1 + O[N+](=O)[O-] -> O=[N+]([O-])c1ccccc1CC1CN(S)CCO1 + O	nitration of the aromatic ring with nitric acid	-126	-118
SN1CCOC(Cc2ccccc2)C1 + C -> CC1CN(S)CCO1 + Cc1ccccc1	exchange of groups with methane	5	-9
SN1CCOC(Cc2ccccc2)C1 + ClCl -> SN1CC(Cl)OC(Cc2ccccc2)C1 + Cl	chlorination of a saturated carbon	-134	-132
SN1CCOC(Cc2ccccc2)C1 + O[N+](=O)[O-] -> O=[N+]([O-])c1ccc(CC2CN(S)CCO2)cc1 + O	nitration of the aromatic ring with nitric acid	-136	-130
SN1CCOC(Cc2ccccc2)C1 + ClCl -> SN1CCOC(Cc2cccc(Cl)c2)C1 + Cl	chlorination of the aromatic ring	-120	-117
SN1CCOC(Cc2ccccc2)C1 + ClCl -> SN1CCOC(Cc2ccc(Cl)cc2)C1 + Cl	chlorination of the aromatic ring	-118	-115
C#CC1CCNCC1 + [H][H] -> C=CC1CCNCC1	hydrogenation of the C#C bond to C=C	-170	-133
C#CC1CCNCC1 + ClCl -> C#CC1(Cl)CCNCC1 + Cl	chlorination of a saturated carbon	-124	-121
C#CC1CCNCC1 + C -> C#C + CC1CCNCC1	exchange of groups with methane	26	26
C#CC1CCNCC1 + ClCl -> C#CC1CCNCC1Cl + Cl	chlorination of a saturated carbon	-129	-128
CC(C)c1ccc(N(C)C)nn1 + ClCl -> CN(C)c1ccc(C(C)(C)Cl)nn1 + Cl	chlorination of a saturated carbon	-134	-130
CC(C)c1ccc(N(C)C)nn1 + C -> CCC + Cc1ccc(N(C)C)nn1	exchange of groups with methane	16	6
CC(C)c1ccc(N(C)C)nn1 + O[N+](=O)[O-] -> CC(C)c1nnc(N(C)C)cc1[N+](=O)[O-] + O	nitration of the aromatic ring with nitric acid	-107	-101
CC(C)c1ccc(N(C)C)nn1 + C -> CC + CCc1ccc(N(C)C)nn1	exchange of groups with methane	17	11
CC(C)c1ccc(N(C)C)nn1 + ClCl -> CC(C)c1nnc(N(C)C)cc1Cl + Cl	chlorination of the aromatic ring	-122	-119
CC(C)c1ccc(N(C)C)nn1 + O[N+](=O)[O-] -> CC(C)c1cc([N+](=O)[O-])c(N(C)C)nn1 + O	nitration of the aromatic ring with nitric acid	-97	-88
CC(C)c1ccc(N(C)C)nn1 + ClCl -> CC(C)c1cc(Cl)c(N(C)C)nn1 + Cl	chlorination of the aromatic ring	-110	-104
CC(C)c1ccc(N(C)C)nn1 + ClCl -> CC(CCl)c1ccc(N(C)C)nn1 + Cl	chlorination of a saturated carbon	-124	-121
CC(=S)C1CO1 + ClCl -> S=C(CCl)C1CO1 + Cl	chlorination of a saturated carbon	-102	-100
CC(=S)C1CO1 + O -> CC(=S)C(O)CO	opening of the epoxide with water	-103	-56
CC(=S)C1CO1 + C -> CC + S=CC1CO1	exchange of groups with methane	35	32
CC(=S)C1CO1 + ClCl -> CC(=S)C1OC1Cl + Cl	chlorination of a saturated carbon	-124	-122
Nc1cscc1Cl + ClCl -> Nc1c(Cl)csc1Cl + Cl	chlorination of the aromatic ring	-110	-109
Nc1cscc1Cl + O[N+](=O)[O-] -> Nc1c(Cl)csc1[N+](=O)[O-] + O	nitration of the aromatic ring with nitric acid	-134	-128
Nc1cscc1Cl + O[N+](=O)[O-] -> Nc1csc([N+](=O)[O-])c1Cl + O	nitration of the aromatic ring with nitric acid	-96	-90
Nc1cscc1Cl + ClCl -> Nc1csc(Cl)c1Cl + Cl	chlorination of the aromatic ring	-103	-102
C=COC(C=CNC(C)=O)c1ccc(C)cc1 + O -> CC(=O)NC=CC(OCCO)c1ccc(C)cc1	addition of water to the C=C bond	-25	22
C=COC(C=CNC(C)=O)c1ccc(C)cc1 + Cl -> C=COC(CC(Cl)NC(C)=O)c1ccc(C)cc1	addition of hydrogen chloride to the C=C bond	-54	-8
C=COC(C=CNC(C)=O)c1ccc(C)cc1 + C=CC=C -> C=COC(c1ccc(C)cc1)C1CC=CCC1NC(C)=O	Diels-Alder reaction with 1,3-butadiene	-163	-98
C=COC(C=CNC(C)=O)c1ccc(C)cc1 + Br -> C=COC(CC(Br)NC(C)=O)c1ccc(C)cc1	addition of hydrogen bromide to the C=C bond	-73	-30
C=COC(C=CNC(C)=O)c1ccc(C)cc1 + Cl -> CC(=O)NC=CC(OC(C)Cl)c1ccc(C)cc1	addition of hydrogen chloride to the C=C bond	-76	-33
C=COC(C=CNC(C)=O)c1ccc(C)cc1 + O -> C=COC(C=CN)c1ccc(C)cc1 + CC(=O)O	hydrolysis of the C(=O)-N bond	18	10
C=COC(C=CNC(C)=O)c1ccc(C)cc1 + ClCl -> C=COC(C=CNC(=O)CCl)c1ccc(C)cc1 + Cl	chlorination of a saturated carbon	-103	-99
CC(=O)OCOCO + ClCl -> O=C(CCl)OCOCO + Cl	chlorination of a saturated carbon	-86	-87
CC(=O)OCOCO + O -> CC(=O)O + OCOCO	hydrolysis of the C(=O)-O bond	12	4
CC(=O)OCOCO -> CC(=O)OCOC=O + [H][H]	loss of hydrogen from the alcohol	34	-7
CC(=O)OCOCO + C -> CC + O=COCOCO	exchange of groups with methane	44	43
CC(=O)OCOCO + ClCl -> CC(=O)OC(Cl)OCO + Cl	chlorination of a saturated carbon	-118	-118
C#CCC(C)C[N+](=O)[O-] + C -> C#CCC(C)C + C[N+](=O)[O-]	exchange of groups with methane	19	8
C#CCC(C)C[N+](=O)[O-] + [H][H] -> C=CCC(C)C[N+](=O)[O-]	hydrogenation of the C#C bond to C=C	-168	-132
C#CCC(C)C[N+](=O)[O-] + 3 [H][H] -> C#CCC(C)CN + 2 O	reduction of the nitro group with hydrogen	-430	-415
C#CCC(C)C[N+](=O)[O-] + ClCl -> C#CCC(CCl)C[N+](=O)[O-] + Cl	chlorination of a saturated carbon	-114	-111
C#CCC(C)C[N+](=O)[O-] + ClCl -> C#CCC(C)(Cl)C[N+](=O)[O-] + Cl	chlorination of a saturated carbon	-122	-116
FC(F)(F)c1ccc(-c2ccccc2)s1 + O[N+](=O)[O-] -> O=[N+]([O-])c1ccc(-c2ccc(C(F)(F)F)s2)cc1 + O	nitration of the aromatic ring with nitric acid	-124	-118
FC(F)(F)c1ccc(-c2ccccc2)s1 + ClCl -> FC(F)(F)c1ccc(-c2ccc(Cl)cc2)s1 + Cl	chlorination of the aromatic ring	-121	-119
FC(F)(F)c1ccc(-c2ccccc2)s1 + C -> Cc1ccc(-c2ccccc2)s1 + FC(F)F	exchange of groups with methane	14	4
FC(F)(F)c1ccc(-c2ccccc2)s1 + O[N+](=O)[O-] -> O=[N+]([O-])c1cc(-c2ccccc2)sc1C(F)(F)F + O	nitration of the aromatic ring with nitric acid	-96	-88
FC(F)(F)c1ccc(-c2ccccc2)s1 + ClCl -> FC(F)(F)c1ccc(-c2cccc(Cl)c2)s1 + Cl	chlorination of the aromatic ring	-121	-119
CC(=O)NCNC(=O)NCC(F)(F)F + C -> CC + O=CNCNC(=O)NCC(F)(F)F	exchange of groups with methane	39	38
CC(=O)NCNC(=O)NCC(F)(F)F + O -> CC(=O)NCNC(=O)O + NCC(F)(F)F	hydrolysis of the C(=O)-N bond	10	2
CC(=O)NCNC(=O)NCC(F)(F)F + ClCl -> O=C(CCl)NCNC(=O)NCC(F)(F)F + Cl	chlorination of a saturated carbon	-109	-102
CC(=O)NCNC(=O)NCC(F)(F)F + ClCl -> CC(=O)NC(Cl)NC(=O)NCC(F)(F)F + Cl	chlorination of a saturated carbon	-114	-111
CC(=O)NCNC(=O)NCC(F)(F)F + C -> CC(F)(F)F + CNC(=O)NCNC(C)=O	exchange of groups with methane	5	-4
NCc1cc(Cl)nc(C=O)n1 + C#N -> N#CC(O)c1nc(Cl)cc(CN)n1	addition of hydrogen cyanide to the carbonyl group	-68	-20
NCc1cc(Cl)nc(C=O)n1 + O[N+](=O)[O-] -> NCc1nc(C=O)nc(Cl)c1[N+](=O)[O-] + O	nitration of the aromatic ring with nitric acid	-79	-72
NCc1cc(Cl)nc(C=O)n1 + CN -> CN=Cc1nc(Cl)cc(CN)n1 + O	imine formation with methylamine	-29	-24
NCc1cc(Cl)nc(C=O)n1 + CO -> COC(O)c1nc(Cl)cc(CN)n1	addition of methanol to the carbonyl group	-62	-7
NCc1cc(Cl)nc(C=O)n1 + ClCl -> NC(Cl)c1cc(Cl)nc(C=O)n1 + Cl	chlorination of a saturated carbon	-138	-133
NCc1cc(Cl)nc(C=O)n1 + C -> C=O + Cc1nc(Cl)cc(CN)n1	exchange of groups with methane	21	13
NCc1cc(Cl)nc(C=O)n1 + O -> NCc1cc(Cl)nc(C(O)O)n1	hydration of the carbonyl group	-41	8
NCc1cc(Cl)nc(C=O)n1 + ClCl -> NCc1nc(C=O)nc(Cl)c1Cl + Cl	chlorination of the aromatic ring	-108	-106
NS(=O)(=O)C(S)C(=O)N(C=CF)c1nncn1C(F)(F)F + BrBr -> NS(=O)(=O)C(S)C(=O)N(c1nncn1C(F)(F)F)C(Br)C(F)Br	addition of bromine to the C=C bond	-79	-28
NS(=O)(=O)C(S)C(=O)N(C=CF)c1nncn1C(F)(F)F + O[N+](=O)[O-] -> NS(=O)(=O)C(S)C(=O)N(C=CF)c1nnc([N+](=O)[O-])n1C(F)(F)F + O	nitration of the aromatic ring with nitric acid	-45	-38
NS(=O)(=O)C(S)C(=O)N(C=CF)c1nncn1C(F)(F)F + C=CC=C -> NS(=O)(=O)C(S)C(=O)N(c1nncn1C(F)(F)F)C1CC=CCC1F	Diels-Alder reaction with 1,3-butadiene	-179	-117
NS(=O)(=O)C(S)C(=O)N(C=CF)c1nncn1C(F)(F)F + O -> FC=CNc1nncn1C(F)(F)F + NS(=O)(=O)C(S)C(=O)O	hydrolysis of the C(=O)-N bond	-1	-19
NS(=O)(=O)C(S)C(=O)N(C=CF)c1nncn1C(F)(F)F + C -> CC(S)S(N)(=O)=O + O=CN(C=CF)c1nncn1C(F)(F)F	exchange of groups with methane	20	4
NS(=O)(=O)C(S)C(=O)N(C=CF)c1nncn1C(F)(F)F + Br -> NS(=O)(=O)C(S)C(=O)N(CC(F)Br)c1nncn1C(F)(F)F	addition of hydrogen bromide to the C=C bond	-65	-18
NS(=O)(=O)C(S)C(=O)N(C=CF)c1nncn1C(F)(F)F + O -> NS(=O)(=O)C(S)C(=O)N(c1nncn1C(F)(F)F)C(O)CF	addition of water to the C=C bond	-52	-5
NS(=O)(=O)C(S)C(=O)N(C=CF)c1nncn1C(F)(F)F + O -> NS(=O)(=O)C(S)C(=O)N(CC(O)F)c1nncn1C(F)(F)F	addition of water to the C=C bond	-84	-33